**Computed tautomers (isolated molecules, 298.15 K, from a machine-learned potential, ±1.5 kJ/mol)**

| tautomer A | tautomer B | ΔH (A to B) (kJ/mol) | ΔG (A to B) (kJ/mol) | B at equilibrium (%) |
| --- | --- | --- | --- | --- |
| C=C(O)CCCCF | CC(=O)CCCCF | -53.2 | -59.8 | >99 |
| CC(O)=CCCCF | CC(=O)CCCCF | -35.7 | -41.7 | >99 |